## Calculated conformers (gas phase, atoms numbered as in the SMILES, hydrogens last, ±0.1 kcal/mol)

### C#CCC[C@@H](Cl)C1CC1

| conformer | shape | ΔE (kcal/mol) |
| --- | --- | --- |
| 1 | C2-C3-C4-C5 61°; C3-C4-C5-Cl6 64°; C4-C5-C7-C8 158° | 0.00 |
| 2 | C2-C3-C4-C5 -60°; C3-C4-C5-Cl6 175°; C4-C5-C7-C8 162° | 0.38 |
| 3 | C2-C3-C4-C5 175°; C3-C4-C5-Cl6 62°; C4-C5-C7-C8 156° | 0.85 |
| 4 | C2-C3-C4-C5 62°; C3-C4-C5-Cl6 65°; C4-C5-C7-C8 -80° | 1.11 |
| 5 | C2-C3-C4-C5 179°; C3-C4-C5-Cl6 -65°; C4-C5-C7-C8 153° | 1.46 |

### C[C@@H](C(=O)O)[Si](C)(C)[C@@H](C(=O)c1nc(NCCl)ns1)c1ncon1

| conformer | shape | ΔE (kcal/mol) |
| --- | --- | --- |
| 1 | C1-C2-C3-O4 36°; C2-C3-O5-H29 -178°; C1-C2-Si6-C7 -47°; C2-Si6-C9-C10 68°; Si6-C9-C10-O11 89° | 0.00 |
| 2 | C1-C2-C3-O4 38°; C2-C3-O5-H29 -177°; C1-C2-Si6-C7 -160°; C2-Si6-C9-C10 -59°; Si6-C9-C10-O11 93° | 0.75 |
| 3 | C1-C2-C3-O4 32°; C2-C3-O5-H29 -177°; C1-C2-Si6-C7 150°; C2-Si6-C9-C10 54°; Si6-C9-C10-O11 31° | 1.46 |
| 4 | C1-C2-C3-O4 15°; C2-C3-O5-H29 -179°; C1-C2-Si6-C7 -78°; C2-Si6-C9-C10 56°; Si6-C9-C10-O11 6° | 1.64 |
| 5 | C1-C2-C3-O4 17°; C2-C3-O5-H29 -179°; C1-C2-Si6-C7 159°; C2-Si6-C9-C10 -77°; Si6-C9-C10-O11 -68° | 2.52 |